Calculated bond strengths (gas phase, 298.15 K, some bonds left out, ±0.019 eV)

CC(=O)OC1C=C1S:

bond: radicals formed, bond dissociation enthalpy (eV)
C-H: CC(=O)OC1[C]=C1S + [H] (hydrogen atom), 4.838
C-H: CC(=O)O[C]1C=C1S + [H] (hydrogen atom), 4.409
C-H: [CH2]C(=O)OC1C=C1S + [H] (hydrogen atom), 4.272
C-C: [CH3] (methyl radical) + O=[C]OC1C=C1S, 4.075
C-O: CC([O])=O + SC1=C[CH]1, 4.061
C-S: CC(=O)OC1[C]=C1 + [SH] (sulfanyl radical), 3.884
S-H: CC(=O)OC1C=C1[S] + [H] (hydrogen atom), 3.600

COC(C)(O)CO:

O-H: COC(C)([O])CO + [H] (hydrogen atom), 4.688
O-H: COC(C)(O)C[O] + [H] (hydrogen atom), 4.668
C-H: [CH2]C(O)(CO)OC + [H] (hydrogen atom), 4.461
C-O: CO[C](C)CO + [OH] (hydroxyl radical), 4.451
C-O: [CH2]C(C)(O)OC + [OH] (hydroxyl radical), 4.279
C-H: COC(C)(O)[CH]O + [H] (hydrogen atom), 4.198
C-H: [CH2]OC(C)(O)CO + [H] (hydrogen atom), 4.183
C-C: CO[C](O)CO + [CH3] (methyl radical), 3.945
C-O: C[O] (methoxy radical) + C[C](O)CO, 3.923
C-C: CO[C](C)O + [CH2]O, 3.807
C-O: [CH3] (methyl radical) + CC([O])(O)CO, 3.666

CC#CC1CC1S:

C-C: [C]#CC + SC1[CH]C1, 5.777
C-C: [CH3] (methyl radical) + [C]#CC1CC1S, 5.359
C-H: CC#CC1[CH]C1S + [H] (hydrogen atom), 4.728
C-H: CC#CC1C[C]1S + [H] (hydrogen atom), 4.383
C-H: CC#C[C]1CC1S + [H] (hydrogen atom), 4.279
C-H: [CH2]C#CC1CC1S + [H] (hydrogen atom), 3.906
C-S: CC#CC1[CH]C1 + [SH] (sulfanyl radical), 3.630
S-H: CC#CC1CC1[S] + [H] (hydrogen atom), 3.617

N#CC=CCOO:

C-C: [C]#N + [CH]=CCOO, 5.755
C-H: N#CC=[C]COO + [H] (hydrogen atom), 4.756
C-H: N#C[C]=CCOO + [H] (hydrogen atom), 4.630
O-H: N#CC=CCO[O] + [H] (hydrogen atom), 3.781
C-O: [CH2]C=CC#N + [O]O, 2.258
O-O: N#CC=CC[O] + [OH] (hydroxyl radical), 1.928

c1cc2c(nn1)OCC2:

C-H: [c]1cnnc2c1CCO2 + [H] (hydrogen atom), 4.827
C-H: [c]1cc2c(nn1)OCC2 + [H] (hydrogen atom), 4.725
C-H: [CH]1Cc2ccnnc2O1 + [H] (hydrogen atom), 4.128
C-H: [CH]1COc2nnccc21 + [H] (hydrogen atom), 3.678

SN1CCC(Cl)C1:

C-H: SN1C[CH]C(Cl)C1 + [H] (hydrogen atom), 4.220
C-H: SN1CC[C](Cl)C1 + [H] (hydrogen atom), 4.153
C-H: SN1[CH]CC(Cl)C1 + [H] (hydrogen atom), 3.997
C-H: SN1[CH]C(Cl)CC1 + [H] (hydrogen atom), 3.932
C-Cl: SN1C[CH]CC1 + [Cl] (chlorine atom), 3.569
S-H: [S]N1CCC(Cl)C1 + [H] (hydrogen atom), 2.971
N-S: [SH] (sulfanyl radical) + ClC1CC[N]C1, 2.546

CN=CCC(C)C:

C-H: [CH2]C(C)CC=NC + [H] (hydrogen atom), 4.418
C-H: CN=CC[C](C)C + [H] (hydrogen atom), 4.216
C-H: CN=[C]CC(C)C + [H] (hydrogen atom), 4.185
C-C: [CH]=NC + [CH2]C(C)C, 3.902
C-H: [CH2]N=CCC(C)C + [H] (hydrogen atom), 3.879
C-C: C[CH]CC=NC + [CH3] (methyl radical), 3.844
C-H: CN=C[CH]C(C)C + [H] (hydrogen atom), 3.808
C-C: [CH2]C=NC + C[CH]C (isopropyl radical), 3.327
C-N: [CH3] (methyl radical) + CC(C)CC=[N], 3.205

CS(=O)(=O)CC=N:

C-H: [CH2]S(=O)(=O)CC=N + [H] (hydrogen atom), 4.532
C-H: CS(=O)(=O)C[C]=N + [H] (hydrogen atom), 4.235
C-H: CS(=O)(=O)[CH]C=N + [H] (hydrogen atom), 4.066
C-C: [CH2]S(C)(=O)=O + [CH]=N, 3.982
N-H: CS(=O)(=O)CC=[N] + [H] (hydrogen atom), 3.967
C-S: [CH3] (methyl radical) + N=CC[S](=O)=O, 3.182
C-S: C[S](=O)=O + [CH2]C=N, 2.658